Computed conformers (isolated molecules, atoms numbered as in the SMILES, hydrogens last, ±0.4 kJ/mol)

**NN[C@@H]1C[C@@H](OCc2ccccc2)[C@H]2CCN[C@H]2N1**

conformer  shape                                                                                                                                                                                                       relative energy (kJ/mol)
1          H20-N1-N2-C3 -92°; N1-N2-C3-C4 70°; C4-C5-O6-C7 -78°; C5-O6-C7-C8 175°; O6-C7-C8-C9 -23°; N2 on C3 equatorial; O6 on C5 axial; C15 on C14 equatorial; N17 on C18 axial                                      0.00
2          H20-N1-N2-C3 23°; N1-N2-C3-C4 72°; C4-C5-O6-C7 -67°; C5-O6-C7-C8 -173°; O6-C7-C8-C9 -157°                                                                                                                   3.56
3          H20-N1-N2-C3 -26°; N1-N2-C3-C4 -180°; C4-C5-O6-C7 -67°; C5-O6-C7-C8 -176°; O6-C7-C8-C9 105°                                                                                                                 4.56
4          H20-N1-N2-C3 -84°; N1-N2-C3-C4 -68°; C4-C5-O6-C7 -79°; C5-O6-C7-C8 174°; O6-C7-C8-C9 -18°; N2 on C3 equatorial; O6 on C5 axial; C15 on C14 equatorial; N17 on C18 axial                                     4.59
5          H20-N1-N2-C3 29°; N1-N2-C3-C4 -170°; C4-C5-O6-C7 -75°; C5-O6-C7-C8 -170°; O6-C7-C8-C9 -147°; N2 on C3 equatorial; O6 on C5 axial; C15 on C14 equatorial; N17 on C18 axial; hydrogen bond N17-H···O6 2.26 Å  5.20

**NN[C@H]1C[C@@H](S(=O)(=O)[C@@H]2CCC[C@@H](C=O)S2)C1**

conformer  shape                                                                                                                                relative energy (kJ/mol)
1          H18-N1-N2-C3 -150°; N1-N2-C3-C4 -46°; C4-C5-S6-O7 -67°; C5-S6-C9-C10 62°; C12-C13-C14-O15 4°; S6 on C9 equatorial; C14 on C13 axial  0.00
2          H18-N1-N2-C3 84°; N1-N2-C3-C4 64°; C4-C5-S6-O7 -79°; C5-S6-C9-C10 -179°; C12-C13-C14-O15 121°                                        3.60
3          H18-N1-N2-C3 -87°; N1-N2-C3-C4 -176°; C4-C5-S6-O7 -83°; C5-S6-C9-C10 -178°; C12-C13-C14-O15 4°                                       5.81
4          H18-N1-N2-C3 -85°; N1-N2-C3-C4 78°; C4-C5-S6-O7 -79°; C5-S6-C9-C10 -168°; C12-C13-C14-O15 22°                                        7.86
5          H18-N1-N2-C3 31°; N1-N2-C3-C4 -169°; C4-C5-S6-O7 -80°; C5-S6-C9-C10 -180°; C12-C13-C14-O15 -109°                                     8.77

**NN[C@H]1C[C@@H](S(=O)(=O)[C@@H]2CCC[C@H](C=O)S2)C1**

conformer  shape                                                                                                                                                                      relative energy (kJ/mol)
1          H18-N1-N2-C3 94°; N1-N2-C3-C4 -167°; C4-C5-S6-O7 -74°; C5-S6-C9-C10 -178°; C12-C13-C14-O15 4°; S6 on C9 equatorial; C14 on C13 equatorial; hydrogen bond N2-H···O8 2.29 Å  0.00
2          H18-N1-N2-C3 -32°; N1-N2-C3-C4 64°; C4-C5-S6-O7 54°; C5-S6-C9-C10 -178°; C12-C13-C14-O15 115°; S6 on C9 equatorial; C14 on C13 equatorial                                  0.66
3          H18-N1-N2-C3 -87°; N1-N2-C3-C4 68°; C4-C5-S6-O7 68°; C5-S6-C9-C10 67°; C12-C13-C14-O15 3°; S6 on C9 equatorial; C14 on C13 equatorial                                      2.47
4          H18-N1-N2-C3 -85°; N1-N2-C3-C4 77°; C4-C5-S6-O7 -79°; C5-S6-C9-C10 -179°; C12-C13-C14-O15 5°; S6 on C9 equatorial; C14 on C13 equatorial                                   3.28
5          H18-N1-N2-C3 -82°; N1-N2-C3-C4 -168°; C4-C5-S6-O7 31°; C5-S6-C9-C10 61°; C12-C13-C14-O15 4°; S6 on C9 equatorial; C14 on C13 equatorial                                    3.90